## Bond lengths and angles (calculated, isolated molecules, atoms numbered as in the SMILES, hydrogens last)

### O=C(O)CC[C@H]([SiH3])Br

bond: length (Å)
- O1=C2: 1.205
- C2-O3: 1.347
- C2-C4: 1.503
- C4-C5: 1.520
- C5-C6: 1.522
- C6-Si7: 1.880
- C6-Br8: 1.970
- O3-H9: 0.966
- C4-H10: 1.091
- C4-H11: 1.091
- C5-H12: 1.093
- C5-H13: 1.091
- C6-H14: 1.088
- Si7-H15: 1.478
- Si7-H16: 1.472
- Si7-H17: 1.474

angle: value (degrees)
- O1-C2-O3: 122.5
- O1-C2-C4: 125.9
- O3-C2-C4: 111.6
- C2-C4-C5: 112.8
- C4-C5-C6: 114.6
- C5-C6-Si7: 113.9
- C5-C6-Br8: 110.3
- Si7-C6-Br8: 106.0

### O=CC[C@H](Br)B(O)O

bond: length (Å)
- O1=C2: 1.210
- C2-C3: 1.502
- C3-C4: 1.526
- C4-Br5: 1.964
- C4-B6: 1.607
- B6-O7: 1.352
- B6-O8: 1.351
- C2-H9: 1.102
- C3-H10: 1.094
- C3-H11: 1.094
- C4-H12: 1.089
- O7-H13: 0.960
- O8-H14: 0.964

angle: value (degrees)
- O1-C2-C3: 125.3
- C2-C3-C4: 114.7
- C3-C4-Br5: 107.4
- C3-C4-B6: 115.5
- Br5-C4-B6: 110.7
- C4-B6-O7: 123.1
- C4-B6-O8: 119.5
- O7-B6-O8: 117.4

### O=CC[C@H](Br)Oc1ccccc1

bond: length (Å)
- O1=C2: 1.207
- C2-C3: 1.509
- C3-C4: 1.505
- C4-Br5: 1.985
- C4-O6: 1.379
- O6-C7: 1.388
- C7:C8: 1.386
- C8:C9: 1.391
- C9:C10: 1.391
- C10:C11: 1.392
- C11:C12: 1.390
- C12:C7: 1.388
- C2-H13: 1.103
- C3-H14: 1.091
- C3-H15: 1.092
- C4-H16: 1.086
- C8-H17: 1.080
- C9-H18: 1.081
- C10-H19: 1.080
- C11-H20: 1.081
- C12-H21: 1.082

angle: value (degrees)
- O1-C2-C3: 124.0
- C2-C3-C4: 111.5
- C3-C4-Br5: 109.2
- C3-C4-O6: 108.4
- Br5-C4-O6: 110.6
- C4-O6-C7: 115.2
- O6-C7-C8: 118.4
- O6-C7-C12: 119.8
- C8-C7-C12: 121.7
- C7-C8-C9: 118.9
- C8-C9-C10: 120.3
- C9-C10-C11: 120.0
- C10-C11-C12: 120.3
- C11-C12-C7: 118.8

### O=[N+]([O-])[C@H](Br)CF

bond: length (Å)
- O1=N2: 1.218
- N2-O3: 1.217
- N2-C4: 1.506
- C4-Br5: 1.918
- C4-C6: 1.506
- C6-F7: 1.379
- C4-H8: 1.083
- C6-H9: 1.088
- C6-H10: 1.087

angle: value (degrees)
- O1-N2-O3: 126.6
- O1-N2-C4: 116.1
- O3-N2-C4: 117.3
- N2-C4-Br5: 108.5
- N2-C4-C6: 110.3
- Br5-C4-C6: 109.4
- C4-C6-F7: 108.0

### O=[N+]([O-])[C@H](Br)Cc1cccs1

bond: length (Å)
- O1=N2: 1.218
- N2-O3: 1.218
- N2-C4: 1.508
- C4-Br5: 1.927
- C4-C6: 1.516
- C6-C7: 1.497
- C7:C8: 1.368
- C8:C9: 1.422
- C9:C10: 1.365
- C10:S11: 1.711
- S11:C7: 1.721
- C4-H12: 1.083
- C6-H13: 1.088
- C6-H14: 1.089
- C8-H15: 1.080
- C9-H16: 1.079
- C10-H17: 1.076

angle: value (degrees)
- O1-N2-O3: 126.2
- O1-N2-C4: 116.4
- O3-N2-C4: 117.4
- N2-C4-Br5: 107.5
- N2-C4-C6: 110.4
- Br5-C4-C6: 111.6
- C4-C6-C7: 111.1
- C6-C7-C8: 127.8
- C6-C7-S11: 121.2
- C8-C7-S11: 110.9
- C7-C8-C9: 112.8
- C8-C9-C10: 112.4
- C9-C10-S11: 111.6
- C10-S11-C7: 92.2

### O=[N+]([O-])C[C@H](Cl)Br

bond: length (Å)
- O1=N2: 1.221
- N2-O3: 1.217
- N2-C4: 1.499
- C4-C5: 1.509
- C5-Cl6: 1.762
- C5-Br7: 1.934
- C4-H8: 1.084
- C4-H9: 1.088
- C5-H10: 1.082

angle: value (degrees)
- O1-N2-O3: 126.0
- O1-N2-C4: 116.8
- O3-N2-C4: 117.1
- N2-C4-C5: 110.3
- C4-C5-Cl6: 110.7
- C4-C5-Br7: 107.7
- Cl6-C5-Br7: 111.3